Vibrations, calculated (gas phase, harmonic):

CC(C)(C)[C@@H]1O[C@@H](F)[C@@H](CN)[C@H]1CO, C10H20FNO2

Vibrational wavenumbers, cm⁻¹: 38, 75, 105, 113, 156, 191, 193, 218, 230, 252, 256, 270, 272, 298, 317, 319, 348, 386, 398, 452, 463, 502, 575, 609, 701, 741, 772, 799, 824, 881, 920, 937, 952, 955, 964, 995, 1005, 1019, 1032, 1048, 1065, 1078, 1096, 1112, 1125, 1167, 1194, 1216, 1222, 1248, 1264, 1272, 1301, 1311, 1333, 1342, 1362, 1366, 1380, 1389, 1401, 1404, 1409, 1415, 1432, 1442, 1487, 1493, 1496, 1505, 1511, 1514, 1519, 1529, 1537, 1658, 2996, 3005, 3010, 3022, 3027, 3030, 3035, 3068, 3086, 3100, 3103, 3104, 3108, 3110, 3116, 3119, 3128, 3502, 3570, 3588
Zero-point energy: 190.1 kcal/mol
Entropy at 298.15 K (vibrations below 60 cm^-1 counted as 60): 501.2 J/(mol K)
Rotational constants (GHz): 0.978, 0.507, 0.421

N#CCC(=O)/C=C/[C@@H](O)[N+](=O)[O-], C6H6N2O4

Vibrational wavenumbers, cm⁻¹: 22, 41, 59, 81, 96, 132, 174, 244, 264, 306, 348, 376, 384, 467, 484, 556, 637, 648, 707, 746, 863, 903, 914, 945, 975, 979, 1019, 1148, 1193, 1226, 1269, 1299, 1305, 1331, 1358, 1399, 1420, 1452, 1637, 1694, 1767, 2301, 3059, 3113, 3139, 3186, 3199, 3743
Zero-point energy: 78.1 kcal/mol
Entropy at 298.15 K (vibrations below 60 cm^-1 counted as 60): 465.4 J/(mol K)
Rotational constants (GHz): 1.561, 0.475, 0.410

N#CCC(=O)/C=C\[C@@H](O)[N+](=O)[O-], C6H6N2O4

Vibrational wavenumbers, cm⁻¹: 18, 31, 41, 90, 115, 152, 217, 277, 302, 342, 350, 368, 423, 477, 483, 548, 552, 616, 726, 748, 828, 847, 900, 946, 973, 1010, 1064, 1157, 1175, 1230, 1234, 1287, 1306, 1335, 1390, 1405, 1454, 1477, 1626, 1690, 1758, 2301, 3058, 3107, 3138, 3183, 3199, 3790
Zero-point energy: 78.3 kcal/mol
Entropy at 298.15 K (vibrations below 60 cm^-1 counted as 60): 456.4 J/(mol K)
Rotational constants (GHz): 2.231, 0.474, 0.429

C[C@@H]1SCCC[C@@]1(C(=O)Nc1cccc2cccnc12)N(C)C, C18H23N3OS

Vibrational wavenumbers, cm⁻¹: 17, 32, 52, 73, 110, 122, 143, 156, 163, 175, 193, 206, 229, 240, 260, 268, 288, 296, 312, 316, 326, 344, 384, 408, 412, 430, 446, 472, 474, 496, 508, 536, 544, 574, 586, 619, 652, 703, 729, 739, 760, 767, 798, 806, 818, 826, 840, 877, 881, 896, 923, 924, 945, 966, 971, 991, 999, 1023, 1038, 1048, 1065, 1076, 1080, 1090, 1100, 1105, 1116, 1127, 1148, 1158, 1183, 1194, 1202, 1222, 1228, 1233, 1256, 1266, 1288, 1291, 1298, 1317, 1325, 1358, 1366, 1384, 1396, 1407, 1411, 1421, 1449, 1460, 1469, 1476, 1479, 1492, 1492, 1495, 1500, 1507, 1510, 1520, 1527, 1528, 1569, 1625, 1639, 1663, 1740, 2972, 2983, 3021, 3025, 3033, 3037, 3047, 3078, 3085, 3094, 3102, 3125, 3126, 3130, 3135, 3138, 3166, 3181, 3182, 3199, 3210, 3251, 3521
Zero-point energy: 243.3 kcal/mol
Entropy at 298.15 K (vibrations below 60 cm^-1 counted as 60): 613.7 J/(mol K)
Rotational constants (GHz): 0.457, 0.156, 0.140

CCc1ccccc1Cl, C8H9Cl

Vibrational wavenumbers, cm⁻¹: 84, 120, 183, 213, 275, 326, 375, 451, 464, 534, 579, 688, 741, 764, 791, 804, 879, 962, 987, 998, 1047, 1071, 1090, 1093, 1158, 1175, 1232, 1270, 1304, 1336, 1364, 1412, 1477, 1495, 1506, 1511, 1517, 1619, 1644, 3041, 3054, 3097, 3121, 3127, 3174, 3192, 3205, 3215
Zero-point energy: 92.6 kcal/mol
Entropy at 298.15 K (vibrations below 60 cm^-1 counted as 60): 377.6 J/(mol K)
Rotational constants (GHz): 1.842, 1.322, 0.823